## Computed acidities (gas phase, 298.15 K, machine-learned potential, ±3 kJ/mol)

### COC(=O)CC(=O)c1cccc(S(C)(=O)=O)c1

ion formed: atom; deprotonation enthalpy (kJ/mol)
COC(=O)[CH-]C(=O)c1cccc(S(C)(=O)=O)c1: C; 1398
[CH2-]S(=O)(=O)c1cccc(C(=O)CC(=O)OC)c1: C; 1487

### COC(=O)CC(=O)c1cccc(S)c1

COC(=O)CC(=O)c1cccc([S-])c1: S; 1383
COC(=O)[CH-]C(=O)c1cccc(S)c1: C; 1422

### COC(=O)CC(=O)c1cccc(SC)c1

COC(=O)[CH-]C(=O)c1cccc(SC)c1: C; 1428

### COC(=O)c1cccc(C(=O)CC(=O)O)c1

COC(=O)c1cccc(C(=O)[CH-]C(=O)O)c1: C; 1354
COC(=O)c1cccc(C(=O)CC(=O)[O-])c1: O; 1393